# Enthalpies of isomers (calculated, isolated molecules, 298.15 K)

## C8H12ClF2NO3 (±0.2 kcal/mol)

isomer: relative enthalpy (kcal/mol)
COC(=O)[C@H]1[C@H](Cl)[C@H](OC)CN1C(F)F: 2.0
COC(=O)[C@H]1[C@@H](Cl)[C@@H](OC)CN1C(F)F: 1.2
COC(=O)[C@H]1[C@H](Cl)[C@@H](OC)CN1C(F)F: 1.0
COC(=O)[C@H]1[C@@H](Cl)[C@H](OC)CN1C(F)F: 0.0

## C4H7N3O3 (±0.5 kcal/mol)

O=C(NC1CC1)N[N+](=O)[O-]: 57.9
CCO[C@H](O)c1nnon1: 44.8
ONC[C@H](O)c1nnco1: 35.6
CC(=O)N/C=N/C[N+](=O)[O-]: 34.5
NCC(=O)O/N=C/C(N)=O: 0.0

## C6H12N2O (±0.19 kcal/mol)

CC(=O)N/C=C/N(C)C: 0.8
CC(=O)N/C=C\N(C)C: 0.0

## C9H12O2 (±0.2 kcal/mol)

C#CCCC(=O)/C=C(/O)CC: 9.6
C#CCCC(=O)/C=C(\O)CC: 0.0

## C9H18O3S (±0.6 kcal/mol)

COC(C[S@](C)=O)(OC)C1CCC1: 48.7
COC[C@@H]1CC[C@@H](S(C)(=O)=O)CC1: 5.9
CO[C@H]1CC[C@@H](S(C)(=O)=O)[C@H](C)C1: 4.5
CC(C)C[C@H](C)OC(=O)C[S@@](C)=O: 0.0

## C10H16N4OS (±0.7 kcal/mol)

CN(c1cocn1)[C@]12CNCC[C@H]1SNC2: 8.4
c1nc2c([nH]1)SCN2CCC[C@H]1COCN1: 6.7
c1nn[nH]c1SC[C@H]1CCC[C@H]2NCO[C@@H]12: 0.0